## Computed acidities (gas phase, 298.15 K, from a machine-learned potential, ±0.5 kcal/mol)

### CC(C)(C)COC(=O)CC1CC1

{"ion_formed": "CC(C)(C)COC(=O)[CH-]C1CC1", "atom": "C", "deprotonation_enthalpy_kcal_per_mol": 367.9}

### O=C1CC(F)CCN1C1CC1

{"ion_formed": "O=C1[CH-]C(F)CCN1C1CC1", "atom": "C", "deprotonation_enthalpy_kcal_per_mol": 361.7}

### COC(C)CC(C)=O

{"ion_formed": "COC(C)[CH-]C(C)=O", "atom": "C", "deprotonation_enthalpy_kcal_per_mol": 359.1}
{"ion_formed": "[CH2-]C(=O)CC(C)OC", "atom": "C", "deprotonation_enthalpy_kcal_per_mol": 364.0}

### OCCCOC=CC1CC1

{"ion_formed": "[O-]CCCOC=CC1CC1", "atom": "O", "deprotonation_enthalpy_kcal_per_mol": 372.2}

### CNc1cncc(C)c1

{"ion_formed": "C[N-]c1cncc(C)c1", "atom": "N", "deprotonation_enthalpy_kcal_per_mol": 360.3}

### CC(CCN)Cc1ccccc1

{"ion_formed": "CC(CC[NH-])Cc1ccccc1", "atom": "N", "deprotonation_enthalpy_kcal_per_mol": 389.7}